Bond dissociation enthalpies (computed, gas phase, 298.15 K, ±1.9 kJ/mol):

CC(C)CC(C)S(C)(=O)=O

| bond | radicals formed | bond dissociation enthalpy (kJ/mol) |
| --- | --- | --- |
| C-H | [CH2]S(=O)(=O)C(C)CC(C)C + hydrogen atom, [H] | 436 |
| C-H | [CH2]C(C)CC(C)S(C)(=O)=O + hydrogen atom, [H] | 427 |
| C-H | [CH2]C(CC(C)C)S(C)(=O)=O + hydrogen atom, [H] | 421 |
| C-H | CC(C)[CH]C(C)S(C)(=O)=O + hydrogen atom, [H] | 407 |
| C-H | C[C](C)CC(C)S(C)(=O)=O + hydrogen atom, [H] | 405 |
| C-H | C[C](CC(C)C)S(C)(=O)=O + hydrogen atom, [H] | 400 |
| C-C | [CH2]C(C)C + C[CH]S(C)(=O)=O | 374 |
| C-C | CC(C)C[CH]S(C)(=O)=O + methyl radical, [CH3] | 373 |
| C-C | methyl radical, [CH3] + C[CH]CC(C)S(C)(=O)=O | 369 |
| C-C | isopropyl radical, C[CH]C + [CH2]C(C)S(C)(=O)=O | 362 |
| C-S | C[CH]CC(C)C + C[S](=O)=O | 297 |
| C-S | CC(C)CC(C)[S](=O)=O + methyl radical, [CH3] | 294 |

CC(C)CC(F)(F)F

| bond | radicals formed | bond dissociation enthalpy (kJ/mol) |
| --- | --- | --- |
| C-F | CC(C)C[C](F)F + fluorine atom, [F] | 530 |
| C-H | [CH2]C(C)CC(F)(F)F + hydrogen atom, [H] | 427 |
| C-H | CC(C)[CH]C(F)(F)F + hydrogen atom, [H] | 425 |
| C-C | [CH2]C(C)C + F[C](F)F | 422 |
| C-H | C[C](C)CC(F)(F)F + hydrogen atom, [H] | 402 |
| C-C | isopropyl radical, C[CH]C + [CH2]C(F)(F)F | 379 |
| C-C | methyl radical, [CH3] + C[CH]CC(F)(F)F | 368 |

CC(C)CC1CC1

| bond | radicals formed | bond dissociation enthalpy (kJ/mol) |
| --- | --- | --- |
| C-H | CC(C)CC1[CH]C1 + hydrogen atom, [H] | 455 |
| C-H | CC(C)C[C]1CC1 + hydrogen atom, [H] | 442 |
| C-H | [CH2]C(C)CC1CC1 + hydrogen atom, [H] | 426 |
| C-C | [CH2]C(C)C + [CH]1CC1 | 411 |
| C-H | CC(C)[CH]C1CC1 + hydrogen atom, [H] | 406 |
| C-H | C[C](C)CC1CC1 + hydrogen atom, [H] | 406 |
| C-C | methyl radical, [CH3] + C[CH]CC1CC1 | 369 |
| C-C | isopropyl radical, C[CH]C + [CH2]C1CC1 | 354 |

CC(C)CN(C)C

| bond | radicals formed | bond dissociation enthalpy (kJ/mol) |
| --- | --- | --- |
| C-H | [CH2]C(C)CN(C)C + hydrogen atom, [H] | 425 |
| C-H | C[C](C)CN(C)C + hydrogen atom, [H] | 403 |
| C-H | CC(C)[CH]N(C)C + hydrogen atom, [H] | 387 |
| C-H | [CH2]N(C)CC(C)C + hydrogen atom, [H] | 386 |
| C-C | methyl radical, [CH3] + C[CH]CN(C)C | 369 |
| C-C | isopropyl radical, C[CH]C + [CH2]N(C)C | 333 |
| C-N | [CH2]C(C)C + C[N]C | 332 |
| C-N | C[N]CC(C)C + methyl radical, [CH3] | 325 |